Conformers (calculated, gas phase, atoms numbered as in the SMILES, hydrogens last, machine-learned potential, ±0.4 kJ/mol):

**C[C@@H](Oc1ccc(F)cn1)S(=O)(=O)[C@@H]1CCCCC[C@H](CCO)C1**

conformer,shape,ΔE (kJ/mol)
1,C1-C2-O3-C4 -137°; C2-O3-C4-C5 171°; C1-C2-S11-O12 -56°; C2-S11-C14-C15 -154°; C19-C20-C21-C22 167°,0.0
2,C1-C2-O3-C4 -149°; C2-O3-C4-C5 -158°; C1-C2-S11-O12 -168°; C2-S11-C14-C15 -68°; C19-C20-C21-C22 175°,7.0
3,C1-C2-O3-C4 -141°; C2-O3-C4-C5 -176°; C1-C2-S11-O12 63°; C2-S11-C14-C15 -70°; C19-C20-C21-C22 58°,7.1
4,C1-C2-O3-C4 -146°; C2-O3-C4-C5 -165°; C1-C2-S11-O12 64°; C2-S11-C14-C15 -56°; C19-C20-C21-C22 62°,14.3
5,C1-C2-O3-C4 -150°; C2-O3-C4-C5 -162°; C1-C2-S11-O12 -164°; C2-S11-C14-C15 55°; C19-C20-C21-C22 62°,19.1

**C[C@@H](Oc1cccc(S)c1CCCc1cc[nH]c1)OC(F)(F)F**

conformer,shape,ΔE (kJ/mol)
1,C1-C2-O3-C4 32°; C2-O3-C4-C5 68°; C7-C8-S9-H31 141°; C8-C10-C11-C12 99°; C10-C11-C12-C13 157°,0.0
2,C1-C2-O3-C4 43°; C2-O3-C4-C5 57°; C7-C8-S9-H31 137°; C8-C10-C11-C12 116°; C10-C11-C12-C13 -42°,0.9
3,C1-C2-O3-C4 -95°; C2-O3-C4-C5 -59°; C7-C8-S9-H31 -151°; C8-C10-C11-C12 -88°; C10-C11-C12-C13 164°,1.6
4,C1-C2-O3-C4 -163°; C2-O3-C4-C5 -11°; C7-C8-S9-H31 -2°; C8-C10-C11-C12 90°; C10-C11-C12-C13 180°,5.8
5,C1-C2-O3-C4 39°; C2-O3-C4-C5 66°; C7-C8-S9-H31 149°; C8-C10-C11-C12 83°; C10-C11-C12-C13 65°,9.9

**C[C@@H](Oc1ccccc1)B(O)O**

conformer,shape,ΔE (kJ/mol)
1,C1-C2-O3-C4 -77°; C2-O3-C4-C5 -4°; C1-C2-B10-O11 55°; C2-B10-O11-H22 179°; C2-B10-O12-H23 1°,0.0
2,C1-C2-O3-C4 -177°; C2-O3-C4-C5 8°; C1-C2-B10-O11 -85°; C2-B10-O11-H22 180°; C2-B10-O12-H23 -175°,24.5

**C[C@@H](Oc1ccccc1)Oc1n[nH]c([N+](=O)[O-])n1**

conformer,shape,ΔE (kJ/mol)
1,C1-C2-O3-C4 -169°; C2-O3-C4-C5 -105°; C1-C2-O10-C11 160°; C2-O10-C11-N12 152°; N13-C14-N15-O16 1°,0.0
2,C1-C2-O3-C4 -165°; C2-O3-C4-C5 173°; C1-C2-O10-C11 87°; C2-O10-C11-N12 180°; N13-C14-N15-O16 0°,2.1
3,C1-C2-O3-C4 -165°; C2-O3-C4-C5 -8°; C1-C2-O10-C11 88°; C2-O10-C11-N12 -2°; N13-C14-N15-O16 -180°,2.6
4,C1-C2-O3-C4 -89°; C2-O3-C4-C5 117°; C1-C2-O10-C11 170°; C2-O10-C11-N12 166°; N13-C14-N15-O16 -178°,4.3